## Proton affinities, calculated (isolated molecules, 298.15 K, from a machine-learned potential, ±0.5 kcal/mol)

### COC(=O)C=NCN

ion formed	atom	proton affinity (kcal/mol)
COC(=O)C=[NH+]CN	N	223.3
COC(=O)C=NC[NH3+]	N	220.4

### COC(=O)CN=CB(O)O

ion formed	atom	proton affinity (kcal/mol)
COC(=O)C[NH+]=CB(O)O	N	222.5
COC(=[OH+])CN=CB(O)O	O	208.4

### COC(=O)CN=CC(C)(C)C

ion formed	atom	proton affinity (kcal/mol)
COC(=O)C[NH+]=CC(C)(C)C	N	229.9

### COC(=O)CN=CC1CC1

ion formed	atom	proton affinity (kcal/mol)
COC(=O)C[NH+]=CC1CC1	N	230.1

### COC(=O)CN=CCC#N

ion formed	atom	proton affinity (kcal/mol)
COC(=O)C[NH+]=CCC#N	N	215.4
COC(=[OH+])CN=CCC#N	O	206.5
COC(=O)CN=CCC#[NH+]	N	193.5

### COC(=O)CN=CN

ion formed	atom	proton affinity (kcal/mol)
COC(=O)C[NH+]=CN	N	234.3

### COC(=O)CN=Cc1ccco1

ion formed	atom	proton affinity (kcal/mol)
COC(=O)C[NH+]=Cc1ccco1	N	233.0

### COC=NCCN

ion formed	atom	proton affinity (kcal/mol)
COC=[NH+]CCN	N	230.8
COC=NCC[NH3+]	N	227.4

### COCC=NCBr

ion formed	atom	proton affinity (kcal/mol)
COCC=[NH+]CBr	N	221.5

### COCC=NCC#N

ion formed	atom	proton affinity (kcal/mol)
COCC=[NH+]CC#N	N	215.0
COCC=NCC#[NH+]	N	191.6

### COCC=NCC(C)=O

ion formed	atom	proton affinity (kcal/mol)
COCC=[NH+]CC(C)=O	N	229.8

### COCC=NCC(F)F

ion formed	atom	proton affinity (kcal/mol)
COCC=[NH+]CC(F)F	N	223.1